Bonds broken and formed (calculated, isolated molecules, 298.15 K, bond dissociation enthalpies in kcal/mol, ±0.7 kcal/mol):

CS(=O)(=O)C(CN)NC(=O)c1ccccc1 + OO -> NCC(O)NC(=O)c1ccccc1 + CS(=O)(=O)O; broken C-S in CS(=O)(=O)C(CN)NC(=O)c1ccccc1 67.4, O-O in OO 50.1; formed C-O in NCC(O)NC(=O)c1ccccc1 95.6, S-O in CS(=O)(=O)O 90.4; ΔH 117.5 - 186.0 = -68.5 kcal/mol